Computed positions (pm) and forces (nN, ±0.014), a distorted molecule. Atoms in the order of the SMILES, hydrogens last

OB(O)c1ccc(-c2ccncc2)[nH]1

Energy above the relaxed shape: 1179 zJ

O1: at (235.4, 268.3, -120.3); force (10.920, 1.884, -6.743)
B2: at (153.5, 316.9, -34.2); force (-6.273, -3.412, 1.277)
O3: at (136.0, 443.2, -10.0); force (1.082, 6.888, 1.310)
C4: at (41.2, 201.9, 8.0); force (2.893, 14.349, 2.324)
C5: at (-64.7, 221.9, 88.4); force (-6.986, -5.517, 4.196)
C6: at (-136.7, 89.0, 120.3); force (23.379, 5.009, -14.842)
C7: at (-46.1, -4.6, 38.1); force (0.026, 14.797, 3.230)
C8: at (-59.6, -133.0, 17.2); force (-0.454, -15.186, -4.915)
C9: at (-147.8, -213.4, 95.1); force (1.875, -4.687, -0.943)
C10: at (-155.1, -368.3, 71.3); force (0.771, 13.447, -0.390)
N11: at (-91.3, -410.3, -30.7); force (-12.714, -14.341, 10.002)
C12: at (-1.5, -356.1, -84.3); force (12.504, 8.563, -12.276)
C13: at (14.4, -223.3, -99.1); force (-0.956, 9.813, 7.432)
N14: at (62.6, 83.6, -19.0); force (-8.137, -13.231, 3.191)
H15: at (313.4, 339.8, -158.2); force (-5.508, -4.998, 2.626)
H16: at (201.7, 510.0, -45.4); force (-2.106, -2.466, 1.068)
H17: at (-105.3, 303.6, 140.1); force (0.373, 2.413, -0.067)
H18: at (-213.2, 63.4, 161.6); force (-13.786, -4.000, 7.706)
H19: at (-197.0, -171.1, 181.6); force (-0.156, 0.003, 0.095)
H20: at (-225.5, -411.0, 131.7); force (-2.538, -3.256, 1.480)
H21: at (53.8, -410.6, -155.8); force (1.571, -1.679, -1.248)
H22: at (90.8, -158.8, -146.6); force (-0.579, -2.152, -0.455)
H23: at (127.1, 48.5, -76.6); force (4.795, -2.240, -4.054)